**Vibrations, calculated (isolated molecules, harmonic)**

**CO[SiH2][S@@](C)=O, C2H8O2SSi**

Harmonic vibrations (cm^-1): 60, 65, 114, 150, 162, 214, 228, 292, 358, 446, 581, 679, 742, 791, 871, 940, 948, 972, 1029, 1132, 1196, 1218, 1329, 1452, 1479, 1492, 1509, 1518, 2263, 2281, 3039, 3041, 3124, 3143, 3153, 3155
Zero-point energy: 64.6 kcal/mol
Entropy at 298.15 K (vibrations below 60 cm^-1 counted as 60): 397.3 J/(mol K)
Rotational constants (GHz): 3.356, 1.678, 1.526

**Cc1cnnc2ccccc12, C9H8N2**

Harmonic vibrations (cm^-1): 132, 157, 180, 240, 261, 416, 444, 474, 483, 533, 546, 580, 661, 714, 774, 804, 829, 884, 903, 918, 984, 1008, 1009, 1030, 1063, 1074, 1103, 1165, 1176, 1208, 1282, 1300, 1325, 1415, 1417, 1444, 1479, 1492, 1500, 1547, 1582, 1629, 1664, 3040, 3105, 3136, 3186, 3189, 3197, 3206, 3216
Zero-point energy: 94.5 kcal/mol
Entropy at 298.15 K (vibrations below 60 cm^-1 counted as 60): 372.9 J/(mol K)
Rotational constants (GHz): 1.942, 1.164, 0.731

**C#CN1C[C@@H](CO)CC1=O, C7H9NO2**

Harmonic vibrations (cm^-1): 61, 92, 120, 144, 176, 250, 255, 347, 389, 430, 456, 527, 535, 576, 627, 675, 707, 782, 856, 913, 954, 1024, 1058, 1073, 1087, 1140, 1184, 1211, 1233, 1264, 1283, 1292, 1312, 1336, 1381, 1416, 1463, 1474, 1525, 1537, 1802, 2210, 3000, 3046, 3050, 3066, 3103, 3124, 3130, 3474, 3863
Zero-point energy: 95.8 kcal/mol
Entropy at 298.15 K (vibrations below 60 cm^-1 counted as 60): 410.0 J/(mol K)
Rotational constants (GHz): 2.110, 0.992, 0.766

**CNC[C@@](C)(CCN)Nc1ncnn1/C(F)=N\OCc1ccon1, C13H21FN8O2**

Harmonic vibrations (cm^-1): 12, 27, 41, 43, 48, 65, 78, 86, 91, 105, 112, 123, 138, 166, 181, 190, 221, 240, 253, 264, 270, 282, 301, 313, 327, 354, 367, 374, 419, 433, 466, 478, 530, 562, 600, 608, 619, 649, 659, 667, 698, 739, 767, 782, 810, 814, 840, 867, 874, 893, 904, 918, 920, 933, 939, 960, 962, 971, 993, 998, 1017, 1036, 1060, 1075, 1088, 1100, 1107, 1122, 1148, 1150, 1159, 1187, 1203, 1224, 1237, 1239, 1254, 1283, 1292, 1298, 1303, 1327, 1342, 1355, 1384, 1391, 1393, 1411, 1440, 1445, 1458, 1467, 1480, 1484, 1487, 1490, 1492, 1496, 1504, 1509, 1516, 1519, 1532, 1569, 1608, 1640, 1660, 1737, 2989, 3004, 3020, 3037, 3043, 3068, 3071, 3090, 3097, 3102, 3118, 3126, 3136, 3150, 3264, 3271, 3298, 3495, 3530, 3562, 3581
Zero-point energy: 230.3 kcal/mol
Entropy at 298.15 K (vibrations below 60 cm^-1 counted as 60): 688.3 J/(mol K)
Rotational constants (GHz): 0.282, 0.207, 0.155

**O=[N+]([O-])[C@@H]1CC[C@@](F)(CCC[C@@H]2C[C@@H]([C@@H](O)CO)[C@H](C(F)F)C2)S1, C15H24F3NO4S**

Harmonic vibrations (cm^-1): 8, 17, 23, 29, 40, 52, 63, 66, 78, 90, 115, 123, 139, 155, 161, 192, 217, 236, 247, 260, 269, 309, 315, 321, 330, 341, 356, 392, 405, 418, 456, 464, 478, 505, 529, 552, 568, 580, 599, 632, 670, 677, 708, 735, 751, 808, 829, 851, 862, 878, 892, 899, 920, 952, 958, 971, 979, 992, 1009, 1030, 1051, 1058, 1067, 1071, 1080, 1096, 1105, 1124, 1126, 1138, 1145, 1152, 1156, 1170, 1187, 1205, 1223, 1244, 1248, 1250, 1259, 1272, 1279, 1288, 1292, 1297, 1311, 1319, 1323, 1332, 1348, 1359, 1361, 1369, 1376, 1377, 1380, 1390, 1395, 1405, 1415, 1420, 1422, 1440, 1470, 1471, 1478, 1490, 1494, 1495, 1508, 1511, 1515, 1616, 2978, 3000, 3014, 3023, 3024, 3043, 3044, 3049, 3052, 3053, 3060, 3063, 3070, 3075, 3077, 3094, 3102, 3113, 3124, 3137, 3139, 3140, 3803, 3868
Zero-point energy: 248.8 kcal/mol
Entropy at 298.15 K (vibrations below 60 cm^-1 counted as 60): 709.9 J/(mol K)
Rotational constants (GHz): 0.424, 0.073, 0.067

**O=[N+]([O-])[C@@H]1CC[C@@](F)(CCC[C@H]2C[C@@H]([C@H](O)CO)[C@@H](C(F)F)C2)S1, C15H24F3NO4S**

Harmonic vibrations (cm^-1): 12, 16, 21, 33, 40, 58, 76, 81, 86, 96, 118, 122, 144, 151, 188, 208, 214, 252, 264, 289, 305, 310, 321, 323, 337, 345, 387, 392, 404, 420, 444, 477, 486, 507, 549, 553, 568, 579, 586, 640, 641, 677, 696, 708, 772, 808, 835, 837, 862, 885, 895, 900, 919, 941, 968, 969, 971, 999, 1023, 1032, 1046, 1053, 1064, 1072, 1082, 1094, 1101, 1109, 1116, 1136, 1141, 1145, 1169, 1176, 1192, 1203, 1212, 1224, 1239, 1250, 1270, 1275, 1284, 1292, 1307, 1318, 1321, 1324, 1328, 1342, 1352, 1358, 1360, 1362, 1370, 1382, 1388, 1395, 1404, 1408, 1411, 1414, 1417, 1453, 1457, 1472, 1478, 1488, 1491, 1495, 1504, 1504, 1508, 1616, 2995, 3007, 3013, 3026, 3032, 3039, 3040, 3042, 3048, 3058, 3060, 3063, 3071, 3075, 3095, 3101, 3112, 3121, 3125, 3128, 3139, 3141, 3780, 3838
Zero-point energy: 249.1 kcal/mol
Entropy at 298.15 K (vibrations below 60 cm^-1 counted as 60): 699.3 J/(mol K)
Rotational constants (GHz): 0.532, 0.068, 0.064